## Conformers, calculated (gas phase, atoms numbered as in the SMILES, hydrogens last, ±0.4 kJ/mol)

### O=[N+]([O-])c1ccc(C/C(O)=C/CO)cc1

conformer  shape                                                                                                                                energy above the lowest (kJ/mol)
1          O1-N2-C4-C5 -179°; C6-C7-C8-C9 -93°; C7-C8-C9-O10 -67°; C8-C9-O10-H20 167°; C9-C11-C12-O13 37°; hydrogen bond O10-H···O13 1.88 Å     0.0
2          O1-N2-C4-C5 -179°; C6-C7-C8-C9 -93°; C7-C8-C9-O10 -176°; C8-C9-O10-H20 -169°; C9-C11-C12-O13 -38°; hydrogen bond O10-H···O13 1.88 Å  0.2
3          O1-N2-C4-C5 -1°; C6-C7-C8-C9 81°; C7-C8-C9-O10 66°; C8-C9-O10-H20 -167°; C9-C11-C12-O13 -38°; hydrogen bond O10-H···O13 1.89 Å       0.4
4          O1-N2-C4-C5 0°; C6-C7-C8-C9 -80°; C7-C8-C9-O10 69°; C8-C9-O10-H20 -178°; C9-C11-C12-O13 -2°; hydrogen bond O10-H···O13 1.80 Å        3.9

### O=[N+]([O-])c1ccc(C/C(O)=C\S)cc1

conformer  shape                                                                                             energy above the lowest (kJ/mol)
1          O1-N2-C4-C5 -180°; C6-C7-C8-C9 88°; C7-C8-C9-O10 -76°; C8-C9-O10-H19 175°; C9-C11-S12-H21 117°    0.0
2          O1-N2-C4-C5 -180°; C6-C7-C8-C9 97°; C7-C8-C9-O10 77°; C8-C9-O10-H19 -176°; C9-C11-S12-H21 104°    1.1
3          O1-N2-C4-C5 -180°; C6-C7-C8-C9 67°; C7-C8-C9-O10 60°; C8-C9-O10-H19 -17°; C9-C11-S12-H21 -115°    6.3
4          O1-N2-C4-C5 -179°; C6-C7-C8-C9 -113°; C7-C8-C9-O10 64°; C8-C9-O10-H19 -28°; C9-C11-S12-H21 -177°  11.5

### OB(O)/C=C(/O)CB(O)O

conformer  shape                                                                                       energy above the lowest (kJ/mol)
1          H11-O1-B2-O3 -179°; O1-B2-O3-H12 1°; O1-B2-C4-C5 -172°; C4-C5-O6-H14 -1°; C4-C5-C7-B8 -85°  0.0
2          H11-O1-B2-O3 0°; O1-B2-O3-H12 0°; O1-B2-C4-C5 177°; C4-C5-O6-H14 1°; C4-C5-C7-B8 81°        10.1
3          H11-O1-B2-O3 -1°; O1-B2-O3-H12 -1°; O1-B2-C4-C5 -178°; C4-C5-O6-H14 -1°; C4-C5-C7-B8 -83°   18.7
4          H11-O1-B2-O3 -1°; O1-B2-O3-H12 -1°; O1-B2-C4-C5 177°; C4-C5-O6-H14 -2°; C4-C5-C7-B8 103°    32.5
5          H11-O1-B2-O3 1°; O1-B2-O3-H12 2°; O1-B2-C4-C5 -179°; C4-C5-O6-H14 3°; C4-C5-C7-B8 -75°      33.0